Conformers (calculated, gas phase, atoms numbered as in the SMILES, hydrogens last, ±0.004 eV)

CS[C@@H](Cc1ccc(C(F)(F)F)cc1)C(=O)O

conformer: shape | relative energy (eV)
1: C1-S2-C3-C4 -58°; S2-C3-C4-C5 -171°; C3-C4-C5-C6 84°; C7-C8-C9-F10 -33°; S2-C3-C15-O16 -87° | 0.000
2: C1-S2-C3-C4 161°; S2-C3-C4-C5 -172°; C3-C4-C5-C6 84°; C7-C8-C9-F10 10°; S2-C3-C15-O16 -92° | 0.042
3: C1-S2-C3-C4 166°; S2-C3-C4-C5 -71°; C3-C4-C5-C6 100°; C7-C8-C9-F10 150°; S2-C3-C15-O16 90° | 0.075
4: C1-S2-C3-C4 163°; S2-C3-C4-C5 62°; C3-C4-C5-C6 85°; C7-C8-C9-F10 29°; S2-C3-C15-O16 164° | 0.094
5: C1-S2-C3-C4 84°; S2-C3-C4-C5 -174°; C3-C4-C5-C6 -95°; C7-C8-C9-F10 -152°; S2-C3-C15-O16 -84° | 0.094

CS[C@@H](Cc1ccc(N)cc1)C(=O)O

1: C1-S2-C3-C4 -57°; S2-C3-C4-C5 -172°; C3-C4-C5-C6 82°; C7-C8-N9-H23 156°; S2-C3-C12-O13 -86° | 0.000
2: C1-S2-C3-C4 168°; S2-C3-C4-C5 -176°; C3-C4-C5-C6 78°; C7-C8-N9-H23 -156°; S2-C3-C12-O13 95° | 0.045
3: C1-S2-C3-C4 165°; S2-C3-C4-C5 -176°; C3-C4-C5-C6 74°; C7-C8-N9-H23 157°; S2-C3-C12-O13 93° | 0.048
4: C1-S2-C3-C4 -58°; S2-C3-C4-C5 -61°; C3-C4-C5-C6 108°; C7-C8-N9-H23 -155°; S2-C3-C12-O13 -88° | 0.057
5: C1-S2-C3-C4 165°; S2-C3-C4-C5 62°; C3-C4-C5-C6 85°; C7-C8-N9-H23 26°; S2-C3-C12-O13 161° | 0.075

CS[C@@H](Cc1ccc([N+](=O)[O-])cc1)C(=O)O

1: C1-S2-C3-C4 -59°; S2-C3-C4-C5 -171°; C3-C4-C5-C6 84°; C7-C8-N9-O10 -1°; S2-C3-C14-O15 -87° | 0.000
2: C1-S2-C3-C4 160°; S2-C3-C4-C5 -171°; C3-C4-C5-C6 82°; C7-C8-N9-O10 1°; S2-C3-C14-O15 -93° | 0.038
3: C1-S2-C3-C4 166°; S2-C3-C4-C5 -70°; C3-C4-C5-C6 102°; C7-C8-N9-O10 -180°; S2-C3-C14-O15 89° | 0.074
4: C1-S2-C3-C4 84°; S2-C3-C4-C5 -174°; C3-C4-C5-C6 83°; C7-C8-N9-O10 -1°; S2-C3-C14-O15 -85° | 0.093
5: C1-S2-C3-C4 162°; S2-C3-C4-C5 63°; C3-C4-C5-C6 85°; C7-C8-N9-O10 -179°; S2-C3-C14-O15 166° | 0.100

CSC[C@@H](C#N)C(=O)O

1: C1-S2-C3-C4 -60°; S2-C3-C4-C5 -173°; C3-C4-C7-O8 117°; C4-C7-O9-H16 178° | 0.000
2: C1-S2-C3-C4 92°; S2-C3-C4-C5 -64°; C3-C4-C7-O8 39°; C4-C7-O9-H16 -179° | 0.008
3: C1-S2-C3-C4 -92°; S2-C3-C4-C5 65°; C3-C4-C7-O8 -4°; C4-C7-O9-H16 179° | 0.015
4: C1-S2-C3-C4 75°; S2-C3-C4-C5 -77°; C3-C4-C7-O8 -123°; C4-C7-O9-H16 -178° | 0.021
5: C1-S2-C3-C4 72°; S2-C3-C4-C5 62°; C3-C4-C7-O8 -6°; C4-C7-O9-H16 178° | 0.048

CSC[C@@H](C(=O)O)C1CCC1

1: C1-S2-C3-C4 68°; S2-C3-C4-C5 62°; C3-C4-C5-O6 51°; C4-C5-O7-H18 -179°; C3-C4-C8-C9 68° | 0.000
2: C1-S2-C3-C4 -71°; S2-C3-C4-C5 79°; C3-C4-C5-O6 45°; C4-C5-O7-H18 -176°; C3-C4-C8-C9 174° | 0.016
3: C1-S2-C3-C4 71°; S2-C3-C4-C5 63°; C3-C4-C5-O6 45°; C4-C5-O7-H18 -179°; C3-C4-C8-C9 -60° | 0.028
4: C1-S2-C3-C4 -171°; S2-C3-C4-C5 70°; C3-C4-C5-O6 48°; C4-C5-O7-H18 -178°; C3-C4-C8-C9 68° | 0.029
5: C1-S2-C3-C4 78°; S2-C3-C4-C5 -70°; C3-C4-C5-O6 119°; C4-C5-O7-H18 -180°; C3-C4-C8-C9 60° | 0.036

CSC[C@@H](C(=O)O)c1ccc(C#N)cc1

1: C1-S2-C3-C4 75°; S2-C3-C4-C5 64°; C3-C4-C5-O6 41°; C4-C5-O7-H22 -178°; C3-C4-C8-C9 -64° | 0.000
2: C1-S2-C3-C4 -79°; S2-C3-C4-C5 75°; C3-C4-C5-O6 40°; C4-C5-O7-H22 -176°; C3-C4-C8-C9 112° | 0.027
3: C1-S2-C3-C4 -70°; S2-C3-C4-C5 179°; C3-C4-C5-O6 33°; C4-C5-O7-H22 -177°; C3-C4-C8-C9 115° | 0.027
4: C1-S2-C3-C4 -167°; S2-C3-C4-C5 70°; C3-C4-C5-O6 43°; C4-C5-O7-H22 -178°; C3-C4-C8-C9 111° | 0.034
5: C1-S2-C3-C4 -96°; S2-C3-C4-C5 -70°; C3-C4-C5-O6 -4°; C4-C5-O7-H22 178°; C3-C4-C8-C9 87° | 0.070